Reaction energies, calculated (isolated molecules, 298.15 K, ±0.7 kcal/mol)

| reaction | type | reaction enthalpy (kcal/mol) | ΔG (kcal/mol) |
| --- | --- | --- | --- |
| NCc1ccncc1[N+](=O)[O-] + C (methane) ⇌ CN (methylamine) + Cc1ccncc1[N+](=O)[O-] | exchange of groups with methane | 4.1 | 1.9 |
| NCc1ccncc1[N+](=O)[O-] + O[N+](=O)[O-] (nitric acid) ⇌ NCc1cc([N+](=O)[O-])ncc1[N+](=O)[O-] + O (water) | nitration of the aromatic ring with nitric acid | -26.3 | -25.1 |
| NCc1ccncc1[N+](=O)[O-] + ClCl (chlorine) ⇌ NCc1ccnc(Cl)c1[N+](=O)[O-] + Cl (hydrogen chloride) | chlorination of the aromatic ring | -26.1 | -25.7 |
| NCc1ccncc1[N+](=O)[O-] + ClCl (chlorine) ⇌ NC(Cl)c1ccncc1[N+](=O)[O-] + Cl (hydrogen chloride) | chlorination of a saturated carbon | -31.1 | -30.3 |